Tautomeric equilibria (calculated, isolated molecules, 298.15 K, machine-learned potential, ±0.4 kcal/mol)

| tautomer A | tautomer B | ΔH (A to B) (kcal/mol) | ΔG (A to B) (kcal/mol) |
| --- | --- | --- | --- |
| CCC1CC(=O)N(C(=O)O)C1 | CCC1C=C(O)N(C(=O)O)C1 | 22.0 | 21.8 |
| C=CCNC=CC(F)F | C=CCN=CCC(F)F | -1.9 | -2.0 |